**Calculated conformers (gas phase, atoms numbered as in the SMILES, hydrogens last, machine-learned potential, ±0.004 eV)**

C[C@H](CN)OC(F)(F)F

| conformer | shape | energy above the lowest (eV) |
| --- | --- | --- |
| 1 | C1-C2-C3-N4 180°; C2-C3-N4-H16 -61°; C1-C2-O5-C6 -102°; C2-O5-C6-F7 56° | 0.000 |
| 2 | C1-C2-C3-N4 175°; C2-C3-N4-H16 65°; C1-C2-O5-C6 -100°; C2-O5-C6-F7 175° | 0.009 |
| 3 | C1-C2-C3-N4 176°; C2-C3-N4-H16 65°; C1-C2-O5-C6 -71°; C2-O5-C6-F7 -163° | 0.036 |
| 4 | C1-C2-C3-N4 63°; C2-C3-N4-H16 159°; C1-C2-O5-C6 -132°; C2-O5-C6-F7 63° | 0.047 |
| 5 | C1-C2-C3-N4 -57°; C2-C3-N4-H16 175°; C1-C2-O5-C6 -66°; C2-O5-C6-F7 -43° | 0.062 |

C[C@H]1CCc2cccc(CO)c2C1

| conformer | shape | energy above the lowest (eV) |
| --- | --- | --- |
| 1 | C8-C9-C10-O11 113°; C9-C10-O11-H27 -52° | 0.000 |
| 2 | C8-C9-C10-O11 -114°; C9-C10-O11-H27 53° | 0.042 |
| 3 | C8-C9-C10-O11 -105°; C9-C10-O11-H27 -178° | 0.053 |
| 4 | C8-C9-C10-O11 -5°; C9-C10-O11-H27 178° | 0.091 |
| 5 | C8-C9-C10-O11 105°; C9-C10-O11-H27 179° | 0.095 |

CP(C)c1cccc([Si](C)(C)C)c1

| conformer | shape | energy above the lowest (eV) |
| --- | --- | --- |
| 1 | C1-P2-C4-C5 -50°; C7-C8-Si9-C10 0° | 0.000 |
| 2 | C1-P2-C4-C5 -129°; C7-C8-Si9-C10 0° | 0.001 |
| 3 | C1-P2-C4-C5 6°; C7-C8-Si9-C10 3° | 0.010 |